**Enthalpies of isomers of C12H13N2OP, computed (isolated molecules, 298.15 K, machine-learned potential, ±0.3 kcal/mol)**

isomer: ΔH relative to the lowest isomer listed (kcal/mol)
CP(C)[C@H]1NC(=O)[C@@H]1c1ccc(C#N)cc1: 0.0
CP(C)[C@H]1NC(=O)[C@H]1c1ccc(C#N)cc1: 0.3